# Reaction thermochemistry (computed, isolated molecules, 298.15 K, from a machine-learned potential, ±2 kJ/mol)

reaction	type	heat of reaction (kJ/mol)	Gibbs energy of reaction (kJ/mol)
C[Si](C)(C)CC=C=O + chlorine, ClCl -> C[Si](C)(CCl)CC=C=O + hydrogen chloride, Cl	chlorination of a saturated carbon	-106.1	-103.8
C[Si](C)(C)CC=C=O + methane, C -> ketene, C=C=O + CC[Si](C)(C)C	exchange of groups with methane	9.0	3.2